Computed heats of reaction (isolated molecules, 298.15 K, ±0.4 to 1.3 kcal/mol)

reaction	ΔH (kcal/mol)	Gibbs energy of reaction (kcal/mol)
CCN(COC(=O)c1nnc(NO)s1)NCOC + Cc1ccnnc1 = COCNN(CCc1ccnnc1)COC(=O)c1nnc(NO)s1 + C (methane)	-3.9	-0.3
COCNN(CO)CCc1ccnnc1 + O=C(O)c1nnc(NO)s1 = COCNN(CCc1ccnnc1)COC(=O)c1nnc(NO)s1 + O (water)	-2.9	-0.5
COCNN(CCc1ccnnc1Cl)COC(=O)c1nnc(NO)s1 + Cl (hydrogen chloride) = COCNN(CCc1ccnnc1)COC(=O)c1nnc(NO)s1 + ClCl (chlorine)	29.9	28.3
COCNN(CCc1ccnnc1)C(Cl)OC(=O)c1nnc(NO)s1 + Cl (hydrogen chloride) = COCNN(CCc1ccnnc1)COC(=O)c1nnc(NO)s1 + ClCl (chlorine)	30.3	29.6
COCNN(CCc1cnnc([N+](=O)[O-])c1)COC(=O)c1nnc(NO)s1 + O (water) = COCNN(CCc1ccnnc1)COC(=O)c1nnc(NO)s1 + O[N+](=O)[O-] (nitric acid)	20.4	18.8
CCc1ccnnc1 + COCNN(C)COC(=O)c1nnc(NO)s1 = COCNN(CCc1ccnnc1)COC(=O)c1nnc(NO)s1 + C (methane)	-7.4	-4.2
COCNN(CCc1cnncc1Cl)COC(=O)c1nnc(NO)s1 + Cl (hydrogen chloride) = COCNN(CCc1ccnnc1)COC(=O)c1nnc(NO)s1 + ClCl (chlorine)	28.7	26.8
COCNN(CCc1ccnnc1[N+](=O)[O-])COC(=O)c1nnc(NO)s1 + O (water) = COCNN(CCc1ccnnc1)COC(=O)c1nnc(NO)s1 + O[N+](=O)[O-] (nitric acid)	25.4	22.6
CCO (ethanol) + CNC1CNC(C(=O)O)NC1OC = CCOC(=O)C1NCC(NC)C(OC)N1 + O (water)	-4.9	-3.4
CCOC=O + CNC1CNC(C)NC1OC = CCOC(=O)C1NCC(NC)C(OC)N1 + C (methane)	-6.4	-4.2
CCOC(=O)C1(Cl)NCC(NC)C(OC)N1 + Cl (hydrogen chloride) = CCOC(=O)C1NCC(NC)C(OC)N1 + ClCl (chlorine)	30.8	30.2
CCOC(=O)C1NCC(Cl)(NC)C(OC)N1 + Cl (hydrogen chloride) = CCOC(=O)C1NCC(NC)C(OC)N1 + ClCl (chlorine)	38.2	36.9
O=[N+]([O-])C=NCC#CCCl + Cl (hydrogen chloride) = CC#CCN=C[N+](=O)[O-] + ClCl (chlorine)	23.4	22.5
C#CC (propyne) + CCN=C[N+](=O)[O-] = CC#CCN=C[N+](=O)[O-] + C (methane)	-1.8	-1.5
C#CCN=C[N+](=O)[O-] + CC (ethane) = CC#CCN=C[N+](=O)[O-] + C (methane)	-7.7	-7.8
CC=CCN=C[N+](=O)[O-] = CC#CCN=C[N+](=O)[O-] + [H][H] (hydrogen)	41.7	31.9
CC#CCN=CN + 2 O (water) = CC#CCN=C[N+](=O)[O-] + 3 [H][H] (hydrogen)	120.9	117.4
CC#CCNC[N+](=O)[O-] = CC#CCN=C[N+](=O)[O-] + [H][H] (hydrogen)	31.8	22.7
CC#CC(Cl)N=C[N+](=O)[O-] + Cl (hydrogen chloride) = CC#CCN=C[N+](=O)[O-] + ClCl (chlorine)	28.0	27.3
CC=NCC(Br)CBr = C=CCN=CC + BrBr (bromine)	31.2	19.6
CC=NCC(C)Br = C=CCN=CC + Br (hydrogen bromide)	20.6	9.8
CC=NCC(C)Cl = C=CCN=CC + Cl (hydrogen chloride)	19.0	8.1
C=CCN=CCCl + Cl (hydrogen chloride) = C=CCN=CC + ClCl (chlorine)	26.2	25.7
CC=NCC(C)O = C=CCN=CC + O (water)	15.4	3.9
CC=NCCCBr = C=CCN=CC + Br (hydrogen bromide)	19.2	8.1
C=C (ethylene) + CC=NCC = C=CCN=CC + C (methane)	-4.1	-3.4
CC=NCCC = C=CCN=CC + [H][H] (hydrogen)	31.3	22.5
CC(=O)c1cc(C)on1 + CC=O (acetaldehyde) = CC(=O)c1cc(C(C)=O)on1 + C (methane)	-5.2	-2.9
CC(=O)c1cc(C(=O)CCl)on1 + Cl (hydrogen chloride) = CC(=O)c1cc(C(C)=O)on1 + ClCl (chlorine)	22.6	21.7
CC(=O)c1cc(C(=O)CCl)no1 + Cl (hydrogen chloride) = CC(=O)c1cc(C(C)=O)on1 + ClCl (chlorine)	23.1	22.3
CC(=O)c1cc(C(C)=NO)on1 + O (water) = CC(=O)c1cc(C(C)=O)on1 + NO (hydroxylamine)	12.3	10.2
CC(=O)c1cc(C(C)(O)C#N)no1 = CC(=O)c1cc(C(C)=O)on1 + C#N (hydrogen cyanide)	7.4	-4.3
CC(=O)c1noc(C(C)=O)c1[N+](=O)[O-] + O (water) = CC(=O)c1cc(C(C)=O)on1 + O[N+](=O)[O-] (nitric acid)	15.1	13.9
CC(=O)c1cc(C(C)O)on1 = CC(=O)c1cc(C(C)=O)on1 + [H][H] (hydrogen)	14.5	5.5
CN=C(C)c1cc(C(C)=O)no1 + O (water) = CC(=O)c1cc(C(C)=O)on1 + CN (methylamine)	2.6	1.7
C#CCNC(=S)NC(C)(C)CCl + Cl (hydrogen chloride) = C#CCNC(=S)NC(C)(C)C + ClCl (chlorine)	29.1	27.2
C=CCNC(=S)NC(C)(C)C = C#CCNC(=S)NC(C)(C)C + [H][H] (hydrogen)	43.1	32.9
C#CC(Cl)NC(=S)NC(C)(C)C + Cl (hydrogen chloride) = C#CCNC(=S)NC(C)(C)C + ClCl (chlorine)	28.3	26.6
C#C (acetylene) + CCNC(=S)NC(C)(C)C = C#CCNC(=S)NC(C)(C)C + C (methane)	-4.3	-4.6
C#CCC=C(O)CC(=C)C + O (water) = C#CCC(O)C(O)CC(=C)C	-8.6	3.5
C#CCC(O)C(O)CC(C)(C)Cl = C#CCC(O)C(O)CC(=C)C + Cl (hydrogen chloride)	16.5	5.4
C#CCC(O)C(O)CC(C)(C)O = C#CCC(O)C(O)CC(=C)C + O (water)	11.6	-0.8
C#CCC(O)CO + C=C(C)CC = C#CCC(O)C(O)CC(=C)C + C (methane)	-7.5	-4.6
C#CCC(O)C(=O)CC(=C)C + [H][H] (hydrogen) = C#CCC(O)C(O)CC(=C)C	-16.9	-7.7
C#CCC(O)C(O)CC(C)(C)Br = C#CCC(O)C(O)CC(=C)C + Br (hydrogen bromide)	17.5	5.7
C#CCC(=O)C(O)CC(=C)C + [H][H] (hydrogen) = C#CCC(O)C(O)CC(=C)C	-17.5	-8.6
C#CCC(O)C(O)CC(C)CBr = C#CCC(O)C(O)CC(=C)C + Br (hydrogen bromide)	15.4	4.4
NC(=O)c1cc(OCCl)ccc1Cl + Cl (hydrogen chloride) = NC(=O)c1cccc(OCCl)c1 + ClCl (chlorine)	26.4	25.7
NC(=O)c1cccc(OCO)c1 + Cl (hydrogen chloride) = NC(=O)c1cccc(OCCl)c1 + O (water)	-0.1	-0.6
N (ammonia) + O=C(O)c1cccc(OCCl)c1 = NC(=O)c1cccc(OCCl)c1 + O (water)	-0.2	-0.3
NC(=O)c1cccc(OCCl)c1[N+](=O)[O-] + O (water) = NC(=O)c1cccc(OCCl)c1 + O[N+](=O)[O-] (nitric acid)	21.3	19.8
NC(=O)c1cccc(OCCl)c1Cl + Cl (hydrogen chloride) = NC(=O)c1cccc(OCCl)c1 + ClCl (chlorine)	23.5	23.0
NC(=O)c1cc(OCCl)ccc1[N+](=O)[O-] + O (water) = NC(=O)c1cccc(OCCl)c1 + O[N+](=O)[O-] (nitric acid)	24.5	22.9
NC(=O)c1cccc(OC(Cl)Cl)c1 + Cl (hydrogen chloride) = NC(=O)c1cccc(OCCl)c1 + ClCl (chlorine)	25.4	24.5
Cc1cccc(OCCl)c1 + NC=O (formamide) = NC(=O)c1cccc(OCCl)c1 + C (methane)	-8.2	-5.1
N#CC(=O)C(=O)OCC(F)(F)F + [H][H] (hydrogen) = N#CC(O)C(=O)OCC(F)(F)F	-27.4	-18.5
CC#N (acetonitrile) + O=C(CO)OCC(F)(F)F = N#CC(O)C(=O)OCC(F)(F)F + C (methane)	5.0	6.7
N#CC(O)C(=O)O + OCC(F)(F)F = N#CC(O)C(=O)OCC(F)(F)F + O (water)	-1.0	0.6
CC(F)(F)F + COC(=O)C(O)C#N = N#CC(O)C(=O)OCC(F)(F)F + C (methane)	3.3	5.1
N#CC(O)C(=O)OC(Cl)C(F)(F)F + Cl (hydrogen chloride) = N#CC(O)C(=O)OCC(F)(F)F + ClCl (chlorine)	24.2	23.4
NC(=O)C(O)C(=O)OCC(F)(F)F = N#CC(O)C(=O)OCC(F)(F)F + O (water)	25.5	13.4
N#CC(O)(Cl)C(=O)OCC(F)(F)F + Cl (hydrogen chloride) = N#CC(O)C(=O)OCC(F)(F)F + ClCl (chlorine)	25.0	23.9
COC(=O)c1ccc2ccc(C(C)Cl)nc2c1 + Cl (hydrogen chloride) = CCc1ccc2ccc(C(=O)OC)cc2n1 + ClCl (chlorine)	30.0	29.0
CCc1ccc2ccc(C(=O)O)cc2n1 + CO (methanol) = CCc1ccc2ccc(C(=O)OC)cc2n1 + O (water)	-5.0	-3.8
COC(=O)c1ccc2ccc(CCCl)nc2c1 + Cl (hydrogen chloride) = CCc1ccc2ccc(C(=O)OC)cc2n1 + ClCl (chlorine)	28.9	27.9
CCc1ccc2cc(Cl)c(C(=O)OC)cc2n1 + Cl (hydrogen chloride) = CCc1ccc2ccc(C(=O)OC)cc2n1 + ClCl (chlorine)	23.6	23.1
CCc1ccc2ccc(C(=O)OC)c([N+](=O)[O-])c2n1 + O (water) = CCc1ccc2ccc(C(=O)OC)cc2n1 + O[N+](=O)[O-] (nitric acid)	22.0	20.3
CCc1nc2cc(C(=O)OC)ccc2cc1Cl + Cl (hydrogen chloride) = CCc1ccc2ccc(C(=O)OC)cc2n1 + ClCl (chlorine)	28.7	27.9
CCc1ccc2ccc(C)cc2n1 + COC=O (methyl formate) = CCc1ccc2ccc(C(=O)OC)cc2n1 + C (methane)	-9.3	-6.7
CCc1cc([N+](=O)[O-])c2ccc(C(=O)OC)cc2n1 + O (water) = CCc1ccc2ccc(C(=O)OC)cc2n1 + O[N+](=O)[O-] (nitric acid)	25.0	23.6
C=CC(=C)C=CS(C)(=O)=O = C#CC(=C)C=CS(C)(=O)=O + [H][H] (hydrogen)	40.0	31.2
C#CC(=C)CCS(C)(=O)=O = C#CC(=C)C=CS(C)(=O)=O + [H][H] (hydrogen)	28.8	19.8
C#CC(=C)CC(O)S(C)(=O)=O = C#CC(=C)C=CS(C)(=O)=O + O (water)	9.5	-1.7
C#CC(=C)C(O)CS(C)(=O)=O = C#CC(=C)C=CS(C)(=O)=O + O (water)	11.1	-1.3
C#CC(=C)C=CS(=O)(=O)CCl + Cl (hydrogen chloride) = C#CC(=C)C=CS(C)(=O)=O + ClCl (chlorine)	23.0	22.3
C#CC(C)C=CS(C)(=O)=O = C#CC(=C)C=CS(C)(=O)=O + [H][H] (hydrogen)	24.3	15.7
C#CC(=C)C1CC=CCC1S(C)(=O)=O = C#CC(=C)C=CS(C)(=O)=O + C=CC=C (1,3-butadiene)	39.4	24.1
C#CC1(C=CS(C)(=O)=O)CC=CCC1 = C#CC(=C)C=CS(C)(=O)=O + C=CC=C (1,3-butadiene)	34.7	19.8